**Calculated bonds broken and formed (gas phase, 298.15 K, bond dissociation enthalpies in kcal/mol, machine-learned potential, ±0.6 kcal/mol)**

CSCOC(=O)CO + O -> CSCOO + O=CCO: ΔH 81.8 kcal/mol
  broken: O-C in CSCOC(=O)CO 98.5, O-H in O 118.6
  formed: O-O in CSCOO 43.8, C-H in O=CCO 91.5

CSCOC(=O)CSC + N -> CSCOC(=O)C(N)SC + [H][H]: ΔH 16.5 kcal/mol
  broken: C-H in CSCOC(=O)CSC 87.6, N-H in N 107.2
  formed: C-N in CSCOC(=O)C(N)SC 74.2, H-H in [H][H] 104.1

C[Si](C)(C)CC(=O)OCB(O)O + S -> C[Si](C)(C)CC(=O)S + OCB(O)O: ΔH 11.1 kcal/mol
  broken: C-O in C[Si](C)(C)CC(=O)OCB(O)O 97.5, S-H in S 90.9
  formed: C-S in C[Si](C)(C)CC(=O)S 74.4, O-H in OCB(O)O 102.9

Cc1ccc(CC(=O)OCS)cc1 + Cl -> Cc1ccc(CC(=O)Cl)cc1 + OCS: ΔH 12.5 kcal/mol
  broken: C-O in Cc1ccc(CC(=O)OCS)cc1 99.4, Cl-H in Cl 103.0
  formed: C-Cl in Cc1ccc(CC(=O)Cl)cc1 84.3, O-H in OCS 105.6

Cc1ccc(COC(=O)C[N+](=O)[O-])cc1 + ClCl -> O=C(C[N+](=O)[O-])OCc1ccc(Cl)cc1 + CCl: ΔH -19.0 kcal/mol
  broken: C-C in Cc1ccc(COC(=O)C[N+](=O)[O-])cc1 103.7, Cl-Cl in ClCl 57.8
  formed: C-Cl in O=C(C[N+](=O)[O-])OCc1ccc(Cl)cc1 96.9, C-Cl in CCl 83.6